Reaction thermochemistry (calculated, gas phase, 298.15 K, from a machine-learned potential, ±0.6 kcal/mol)

reaction: ΔH (kcal/mol)
OC1CCCCC1Cl ⇌ ClC1C=CCCC1 + water (O): 12.8
OC1CCCCC1Cl ⇌ ClC1=CCCCC1 + water (O): 12.3
OC1CCCCC1Cl ⇌ O=C1CCCCC1Cl + hydrogen ([H][H]): 19.5
OC1CCCCC1Cl + chlorine (ClCl) ⇌ OC1CC(Cl)CCC1Cl + hydrogen chloride (Cl): -30.9
OC1CCCCC1F + chlorine (ClCl) ⇌ OC1(Cl)CCCCC1F + hydrogen chloride (Cl): -33.8
OC1CCCCC1F ⇌ FC1C=CCCC1 + water (O): 12.6
OC1CCCCC1F + chlorine (ClCl) ⇌ OC1CCCCC1(F)Cl + hydrogen chloride (Cl): -32.4
OC1CCCCC1F ⇌ FC1=CCCCC1 + water (O): 11.4
OC1CCCCC1S ⇌ O=C1CCCCC1S + hydrogen ([H][H]): 18.2
OC1CCCCC1S ⇌ SC1=CCCCC1 + water (O): 11.6
OC1CCCCC1S + chlorine (ClCl) ⇌ OC1(Cl)CCCCC1S + hydrogen chloride (Cl): -35.8
OC1CCCCC1S + chlorine (ClCl) ⇌ OC1CCC(Cl)CC1S + hydrogen chloride (Cl): -31.2
OCC1CCCCC1Br + chlorine (ClCl) ⇌ OCC1C(Cl)CCCC1Br + hydrogen chloride (Cl): -30.7
OCC1CCCCC1Br + hydrogen chloride (Cl) ⇌ OCC1CCCCC1Cl + hydrogen bromide (Br): 1.9
OCC1CCCCC1Br + ammonia (N) ⇌ NC1CCCCC1CO + hydrogen bromide (Br): 3.2
OCC1CCCCC1Br ⇌ OCC1C=CCCC1 + hydrogen bromide (Br): 18.5
OCC1CCCCC1C(F)(F)F + methane (C) ⇌ CC1CCCCC1CO + fluoroform (FC(F)F): 9.6
OCC1CCCCC1C(F)(F)F ⇌ C=C1CCCCC1C(F)(F)F + water (O): 8.4
OCC1CCCCC1C(F)(F)F + methane (C) ⇌ CC1CCCCC1C(F)(F)F + methanol (CO): 5.9
OCC1CCCCC1C(F)(F)F + chlorine (ClCl) ⇌ OCC1CCCC(Cl)C1C(F)(F)F + hydrogen chloride (Cl): -26.6
OCC1CCCCC1C1CC1 + chlorine (ClCl) ⇌ OCC1CCCC(Cl)C1C1CC1 + hydrogen chloride (Cl): -30.6
OCC1CCCCC1C1CC1 ⇌ C=C1CCCCC1C1CC1 + water (O): 6.9
OCC1CCCCC1C1CC1 ⇌ O=CC1CCCCC1C1CC1 + hydrogen ([H][H]): 16.7
OCC1CCCCC1C1CC1 + hydrogen ([H][H]) ⇌ CCCC1CCCCC1CO: -33.5